Distorted molecules, calculated positions (bohr), displacements from the relaxed shape (bohr), forces (hartree/bohr, ±0.00018) and work on the way back, half of force times distance (hartree). Atoms in the order of the SMILES, hydrogens last

C#C[C@H](C=C)C[C@H](C=C)CC#N:

C1: at (-0.428, 5.203, -2.320); moved by (0.140, -0.066, -0.047); force (-0.0037, 0.0667, 0.0055); work (0.0026)
C2: at (-0.471, 3.001, -2.529); moved by (0.024, 0.008, -0.171); force (0.0008, -0.0925, 0.0089); work (0.0011)
C3: at (-0.413, 0.182, -2.407); moved by (0.017, -0.046, -0.007); force (-0.0933, 0.0427, -0.0203); work (0.0017)
C4: at (-2.130, -0.915, -4.569); moved by (-0.033, -0.025, -0.151); force (0.1046, -0.0689, 0.1220); work (0.0101)
C5: at (-3.549, 0.399, -5.860); moved by (0.060, 0.006, 0.104); force (-0.0934, 0.0600, -0.1108); work (0.0084)
C6: at (-1.104, -0.871, 0.144); moved by (0.048, -0.010, -0.051); force (-0.0277, -0.0252, -0.0044); work (0.0004)
C7: at (0.592, -0.006, 2.239); moved by (-0.020, 0.017, -0.086); force (0.0077, -0.0310, 0.0320); work (0.0017)
C8: at (3.266, -0.899, 1.941); moved by (0.007, 0.051, 0.021); force (-0.0617, -0.1179, 0.0094); work (0.0031)
C9: at (5.225, 0.387, 1.446); moved by (0.002, -0.171, -0.022); force (0.0531, 0.1098, -0.0176); work (0.0091)
C10: at (-0.553, -0.917, 4.852); moved by (-0.137, -0.007, -0.044); force (0.0928, -0.0246, -0.0009); work (0.0063)
C11: at (-0.528, -3.682, 5.017); moved by (0.057, -0.014, -0.035); force (-0.0190, 0.0228, -0.0070); work (0.0006)
N12: at (-0.713, -5.841, 5.028); moved by (-0.019, 0.008, -0.079); force (0.0031, -0.0240, 0.0017); work (0.0002)
H13: at (-0.623, 7.157, -2.090); moved by (-0.007, -0.118, 0.135); force (0.0021, 0.0128, -0.0010); work (0.0008)
H14: at (1.344, -0.274, -2.779); moved by (-0.176, 0.066, 0.014); force (0.0928, -0.0291, -0.0207); work (0.0093)
H15: at (-2.002, -2.970, -4.531); moved by (0.016, -0.036, 0.008); force (-0.0047, 0.0029, -0.0101); work (0.0001)
H16: at (-3.592, 2.470, -5.801); moved by (0.133, 0.038, 0.084); force (-0.0026, -0.0114, 0.0005); work (0.0004)
H17: at (-4.631, -0.623, -7.371); moved by (0.128, -0.044, -0.030); force (0.0044, 0.0191, 0.0155); work (0.0004)
H18: at (-3.081, -0.305, 0.619); moved by (0.005, -0.018, -0.011); force (0.0119, -0.0063, -0.0048); work (-0.0001)
H19: at (-1.091, -3.063, -0.061); moved by (0.051, -0.140, -0.122); force (0.0010, 0.0361, 0.0086); work (0.0030)
H20: at (0.715, 1.949, 2.506); moved by (0.076, -0.092, 0.129); force (-0.0063, 0.0355, -0.0081); work (0.0024)
H21: at (3.400, -3.167, 1.961); moved by (-0.129, -0.183, -0.029); force (0.0001, 0.0507, 0.0038); work (0.0047)
H22: at (4.890, 2.607, 1.228); moved by (-0.106, 0.018, -0.142); force (0.0129, -0.0480, 0.0056); work (0.0015)
H23: at (7.180, -0.220, 1.258); moved by (0.082, -0.023, 0.082); force (-0.0090, -0.0046, -0.0012); work (0.0004)
H24: at (0.852, -0.432, 6.400); moved by (0.044, -0.180, -0.016); force (-0.0199, 0.0075, -0.0164); work (0.0010)
H25: at (-2.288, -0.133, 5.170); moved by (0.009, -0.002, -0.042); force (-0.0459, 0.0168, 0.0099); work (0.0004)

Sum of the work: 0.0696 hartree. Energy above the relaxed shape: 0.0690 hartree

CC#C/C=N\C(=O)COC(C)=O:

C1: at (-0.141, 1.420, 5.679); moved by (-0.186, -0.134, -0.089); force (0.1191, 0.1124, 0.0627); work (0.0214)
C2: at (1.639, 2.407, 3.700); moved by (0.000, 0.000, 0.000); force (-0.0220, -0.0145, 0.0070); work (0.0000)
C3: at (2.914, 3.080, 1.926); moved by (0.000, 0.000, 0.000); force (0.0002, 0.0001, 0.0006); work (0.0000)
C4: at (4.265, 3.679, -0.331); moved by (0.000, 0.000, 0.000); force (0.0009, 0.0007, 0.0009); work (0.0000)
N5: at (3.561, 3.015, -2.545); moved by (0.000, 0.000, 0.000); force (-0.0002, -0.0002, 0.0002); work (0.0000)
C6: at (1.296, 1.646, -2.804); moved by (0.000, 0.000, 0.000); force (0.0000, 0.0003, 0.0001); work (0.0000)
O7: at (-0.726, 2.620, -3.155); moved by (0.000, 0.000, 0.000); force (0.0000, -0.0001, 0.0000); work (0.0000)
C8: at (1.710, -1.192, -2.790); moved by (0.000, 0.000, 0.000); force (-0.0001, -0.0001, -0.0002); work (0.0000)
O9: at (-0.575, -2.482, -3.295); moved by (0.000, 0.000, 0.000); force (-0.0002, -0.0001, -0.0001); work (0.0000)
C10: at (-2.213, -2.586, -1.338); moved by (0.000, 0.000, 0.000); force (0.0004, -0.0001, -0.0005); work (0.0000)
C11: at (-4.707, -3.617, -2.175); moved by (0.000, 0.000, 0.000); force (-0.0006, 0.0005, 0.0000); work (0.0000)
O12: at (-1.680, -1.925, 0.770); moved by (0.000, 0.000, 0.000); force (0.0000, 0.0002, 0.0006); work (0.0000)
H13: at (1.189, 0.857, 7.330); moved by (0.000, 0.000, 0.000); force (-0.0261, 0.0008, -0.0255); work (0.0000)
H14: at (-1.183, 0.049, 5.097); moved by (0.000, 0.000, 0.000); force (-0.0682, -0.0846, -0.0381); work (0.0000)
H15: at (-1.115, 3.107, 6.456); moved by (0.000, 0.000, 0.000); force (-0.0040, -0.0151, -0.0077); work (0.0000)
H16: at (6.006, 4.746, -0.166); moved by (0.000, 0.000, 0.000); force (0.0002, 0.0002, -0.0002); work (0.0000)
H17: at (2.491, -1.735, -0.963); moved by (0.000, 0.000, 0.000); force (0.0001, 0.0000, 0.0003); work (0.0000)
H18: at (3.024, -1.702, -4.284); moved by (0.000, 0.000, 0.000); force (-0.0001, 0.0000, 0.0001); work (0.0000)
H19: at (-4.439, -5.280, -3.348); moved by (0.000, 0.000, 0.000); force (0.0001, -0.0003, -0.0003); work (0.0000)
H20: at (-5.648, -2.182, -3.311); moved by (0.000, 0.000, 0.000); force (0.0002, -0.0002, 0.0001); work (0.0000)
H21: at (-5.852, -4.060, -0.536); moved by (0.000, 0.000, 0.000); force (0.0001, -0.0001, 0.0001); work (0.0000)

Sum of the work: 0.0214 hartree. Energy above the relaxed shape: 0.0197 hartree

N=C(Cc1ccco1)OCC(F)F:

N1: at (1.178, -1.872, 0.232); moved by (-0.027, 0.141, 0.033); force (0.0166, -0.0039, -0.0507); work (0.0013)
C2: at (-0.358, -0.357, 1.276); moved by (-0.250, -0.026, -0.001); force (0.0839, 0.0624, -0.1133); work (0.0112)
C3: at (-0.936, 2.319, 0.560); moved by (0.031, 0.120, 0.291); force (0.1012, -0.0485, -0.0956); work (0.0153)
C4: at (0.440, 2.522, -2.166); moved by (0.259, -0.345, 0.027); force (-0.0782, 0.0187, 0.1135); work (0.0118)
C5: at (-0.306, 2.723, -4.429); moved by (0.347, -0.045, 0.188); force (-0.1759, -0.0284, -0.2229); work (0.0508)
C6: at (1.182, 3.929, -6.512); moved by (-0.221, 0.326, -0.344); force (0.1002, -0.0252, 0.2021); work (0.0499)
C7: at (3.532, 4.169, -4.572); moved by (0.210, 0.029, -0.008); force (-0.1186, -0.0005, -0.0306); work (0.0123)
O8: at (2.484, 3.682, -1.902); moved by (-0.135, -0.019, 0.229); force (0.1744, 0.0559, -0.0551); work (0.0186)
O9: at (-1.160, -0.736, 3.374); moved by (-0.158, -0.091, -0.273); force (-0.0317, -0.0211, 0.1602); work (0.0184)
C10: at (0.091, -2.735, 4.663); moved by (0.385, 0.181, -0.230); force (-0.0834, -0.0419, 0.0761); work (0.0286)
C11: at (-1.759, -4.836, 3.981); moved by (0.109, 0.293, -0.039); force (0.0015, -0.0830, 0.0221); work (0.0125)
F12: at (-4.456, -4.376, 4.784); moved by (-0.107, 0.301, 0.288); force (0.0855, -0.0092, -0.0268); work (0.0098)
F13: at (-0.877, -7.092, 5.530); moved by (0.300, 0.081, 0.121); force (-0.0263, 0.0513, -0.0304); work (0.0037)
H14: at (1.892, -1.229, -1.547); moved by (0.181, 0.200, 0.009); force (-0.0180, -0.0105, 0.0375); work (0.0025)
H15: at (-2.710, 2.362, 0.226); moved by (0.308, 0.222, 0.139); force (-0.1300, 0.0031, -0.0279); work (0.0216)
H16: at (-0.651, 3.913, 1.670); moved by (-0.118, 0.285, -0.016); force (0.0266, 0.0172, 0.0286); work (-0.0007)
H17: at (-2.718, 2.055, -5.506); moved by (-0.217, -0.122, -0.285); force (0.0732, 0.0141, 0.0491); work (0.0158)
H18: at (1.807, 3.754, -8.353); moved by (0.369, -0.030, -0.160); force (-0.0094, -0.0052, -0.0385); work (-0.0014)
H19: at (5.249, 4.994, -5.187); moved by (0.034, 0.172, -0.359); force (0.0213, 0.0073, 0.0237); work (0.0033)
H20: at (2.126, -3.279, 4.351); moved by (0.436, 0.059, -0.216); force (-0.0279, 0.0180, -0.0015); work (0.0054)
H21: at (-0.696, -2.613, 6.836); moved by (-0.035, -0.007, -0.053); force (0.0383, 0.0116, -0.0472); work (-0.0005)
H22: at (-1.492, -5.608, 1.984); moved by (0.164, -0.036, -0.043); force (-0.0235, 0.0177, 0.0274); work (0.0028)

Sum of the work: 0.2932 hartree. Energy above the relaxed shape: 0.3277 hartree

CO[C@H](O)[C@H](O)CC(C)=O:

C1: at (-0.159, 2.254, -4.117); moved by (0.048, -0.009, 0.057); force (-0.0310, 0.0363, -0.0267); work (0.0017)
O2: at (-0.087, 0.691, -2.075); moved by (0.010, 0.052, -0.027); force (0.0136, -0.0209, 0.0268); work (0.0008)
C3: at (2.420, -0.085, -1.471); moved by (0.041, 0.027, -0.013); force (-0.0212, -0.0217, 0.0126); work (0.0008)
O4: at (3.538, -1.475, -3.371); moved by (0.025, -0.007, 0.030); force (0.0085, 0.0206, -0.0074); work (0.0001)
C5: at (2.250, -1.741, 0.936); moved by (-0.004, -0.012, 0.002); force (0.0074, 0.0052, -0.0042); work (0.0001)
O6: at (1.562, -4.249, 0.354); moved by (0.043, -0.031, 0.056); force (-0.0392, 0.0006, -0.0014); work (0.0009)
C7: at (0.577, -0.551, 2.971); moved by (0.008, 0.002, 0.012); force (-0.0027, 0.0027, -0.0171); work (0.0001)
C8: at (-2.221, -0.691, 2.440); moved by (0.008, -0.006, 0.088); force (0.0218, 0.0092, -0.0142); work (0.0006)
C9: at (-3.714, 1.647, 2.744); moved by (0.045, -0.020, 0.013); force (-0.0107, 0.0182, -0.0029); work (0.0004)
O10: at (-3.122, -2.651, 1.723); moved by (0.068, 0.013, 0.041); force (-0.0162, -0.0204, -0.0039); work (0.0008)
H11: at (0.476, 1.371, -5.824); moved by (-0.060, 0.039, 0.027); force (0.0087, -0.0073, -0.0094); work (0.0005)
H12: at (0.907, 4.036, -3.855); moved by (0.030, 0.047, -0.030); force (-0.0025, -0.0065, 0.0019); work (0.0002)
H13: at (-2.195, 2.747, -4.471); moved by (-0.014, 0.008, -0.010); force (0.0189, -0.0019, 0.0059); work (0.0002)
H14: at (3.535, 1.568, -1.081); moved by (-0.013, -0.003, 0.069); force (0.0087, 0.0097, -0.0023); work (0.0002)
H15: at (2.909, -3.145, -3.199); moved by (-0.013, 0.040, -0.004); force (-0.0060, -0.0167, 0.0031); work (0.0003)
H16: at (4.209, -1.883, 1.608); moved by (0.030, -0.026, -0.051); force (-0.0049, 0.0034, 0.0025); work (0.0002)
H17: at (-0.353, -4.318, 0.494); moved by (-0.048, -0.029, 0.036); force (0.0352, 0.0015, -0.0021); work (0.0009)
H18: at (0.856, -1.610, 4.646); moved by (0.017, -0.015, -0.075); force (0.0060, -0.0069, 0.0223); work (0.0007)
H19: at (1.071, 1.406, 3.219); moved by (-0.073, 0.010, -0.067); force (0.0072, 0.0067, 0.0055); work (0.0004)
H20: at (-3.067, 3.178, 1.448); moved by (-0.026, 0.043, -0.031); force (0.0003, -0.0145, 0.0091); work (0.0005)
H21: at (-3.454, 2.340, 4.682); moved by (0.081, 0.004, 0.014); force (-0.0051, 0.0001, -0.0042); work (0.0002)
H22: at (-5.691, 1.238, 2.298); moved by (0.048, -0.061, -0.038); force (0.0034, 0.0026, 0.0062); work (0.0001)

Sum of the work: 0.0106 hartree. Energy above the relaxed shape: 0.0106 hartree

O=C(O)c1cc([SiH3])no1:

O1: at (-5.170, -2.622, -2.086); moved by (-0.071, -0.127, 0.104); force (-0.1390, 0.0702, -0.0757); work (0.0035)
C2: at (-3.338, -3.293, -1.267); moved by (-0.039, 0.023, -0.197); force (0.1344, -0.0408, 0.0849); work (0.0115)
O3: at (-2.855, -5.580, -0.544); moved by (0.146, 0.159, -0.132); force (-0.0817, -0.1028, -0.0106); work (0.0134)
C4: at (-1.163, -1.906, -0.269); moved by (0.001, -0.190, 0.005); force (0.0632, 0.0953, -0.0139); work (0.0091)
C5: at (-0.675, 0.725, -0.521); moved by (0.127, -0.076, 0.059); force (-0.0569, -0.0397, -0.0115); work (0.0024)
C6: at (1.640, 1.068, 0.660); moved by (0.054, -0.183, 0.081); force (0.0106, 0.0460, 0.0063); work (0.0037)
Si7: at (3.235, 4.186, 0.795); moved by (-0.184, -0.071, -0.150); force (0.0353, 0.0098, 0.0597); work (0.0081)
N8: at (2.716, -0.871, 1.701); moved by (0.189, -0.004, 0.214); force (-0.0365, -0.0361, -0.0389); work (0.0075)
O9: at (0.923, -2.933, 0.760); moved by (0.129, -0.171, -0.195); force (-0.0051, -0.0112, 0.0262); work (0.0019)
H10: at (-4.701, -6.509, -0.915); moved by (-0.217, 0.111, 0.099); force (0.0753, 0.0271, 0.0140); work (0.0060)
H11: at (-2.107, 2.066, -1.326); moved by (-0.055, -0.050, 0.166); force (0.0250, -0.0123, 0.0103); work (-0.0005)
H12: at (3.866, 4.839, 3.732); moved by (0.102, 0.020, 0.088); force (-0.0120, -0.0080, -0.0353); work (0.0022)
H13: at (5.763, 4.084, -0.302); moved by (-0.123, 0.081, 0.009); force (0.0024, -0.0037, -0.0071); work (0.0003)
H14: at (1.951, 6.324, -0.251); moved by (0.026, 0.056, 0.018); force (-0.0150, 0.0062, -0.0086); work (0.0001)

Sum of the work: 0.0692 hartree. Energy above the relaxed shape: 0.0732 hartree